Effects of one substituent (computed, isolated molecules, 298.15 K, machine-learned potential, ±0.02 eV)

Bond dissociation enthalpy

substituent	molecule	product	bond dissociation enthalpy (eV)
vinyl	C#CCNCC=C	C#CC[NH] + [CH2]C=C	3.024
methylthio	C#CCNCSC	C#CC[NH] + [CH2]SC	3.367
mercapto	C#CCNCS	C#CC[NH] + [CH2]S	3.429
methoxycarbonyl	C#CCNCC(=O)OC	C#CC[NH] + [CH2]C(=O)OC	3.460
carboxy	C#CCNCC(=O)O	C#CC[NH] + [CH2]C(=O)O	3.463
carbamoyl	C#CCNCC(N)=O	C#CC[NH] + [CH2]C(N)=O	3.570
isopropyl	C#CCNCC(C)C	C#CC[NH] + [CH2]C(C)C	3.658
methoxy	C#CCNCOC	C#CC[NH] + [CH2]OC	3.671
benzyl	C#CCNCCc1ccccc1	C#CC[NH] + [CH2]Cc1ccccc1	3.713
aminomethyl	C#CCNCCN	C#CC[NH] + [CH2]CN	3.718
hydroxy	C#CCNCO	C#CC[NH] + [CH2]O	3.738
chloro	C#CCNCCl	C#CC[NH] + [CH2]Cl	3.755

substituent	molecule	product	bond dissociation enthalpy (eV)
methylsulfonyl	COC(Cc1cccs1)(OC)S(C)(=O)=O	C[O] + CO[C](Cc1cccs1)S(C)(=O)=O	3.664
H	COC(Cc1cccs1)OC	C[O] + CO[CH]Cc1cccs1	3.858
cyanomethyl	COC(CC#N)(Cc1cccs1)OC	C[O] + CO[C](CC#N)Cc1cccs1	3.895
amino	COC(N)(Cc1cccs1)OC	C[O] + CO[C](N)Cc1cccs1	3.898
ethyl	CCC(Cc1cccs1)(OC)OC	CC[C](Cc1cccs1)OC + C[O]	3.924
hydroxy	COC(O)(Cc1cccs1)OC	C[O] + CO[C](O)Cc1cccs1	4.072

Proton affinity

substituent	molecule	product	proton affinity (eV)
nitro	O=C(O)C(O)C(=O)OC[N+](=O)[O-]	O=C(O)C(O)C(=[OH+])OC[N+](=O)[O-]	8.139
methylsulfonyl	CS(=O)(=O)COC(=O)C(O)C(=O)O	CS(=O)(=O)COC(=[OH+])C(O)C(=O)O	8.364
bromo	O=C(O)C(O)C(=O)OCBr	O=C(O)C(O)C(=[OH+])OCBr	8.376
hydroxy	O=C(O)C(O)C(=O)OCO	O=C(O)C(O)C(=[OH+])OCO	8.548
ethynyl	C#CCOC(=O)C(O)C(=O)O	C#CCOC(=[OH+])C(O)C(=O)O	8.577
carboxy	O=C(O)COC(=O)C(O)C(=O)O	O=C(O)COC(=[OH+])C(O)C(=O)O	8.591
vinyl	C=CCOC(=O)C(O)C(=O)O	C=CCOC(=[OH+])C(O)C(=O)O	8.677
ethyl	CCCOC(=O)C(O)C(=O)O	CCCOC(=[OH+])C(O)C(=O)O	8.686
tert-butyl	CC(C)(C)COC(=O)C(O)C(=O)O	CC(C)(C)COC(=[OH+])C(O)C(=O)O	8.734
cyclopropyl	O=C(O)C(O)C(=O)OCC1CC1	O=C(O)C(O)C(=[OH+])OCC1CC1	8.735
acetyl	CC(=O)COC(=O)C(O)C(=O)O	CC(=O)COC(=[OH+])C(O)C(=O)O	8.745
hydroxymethyl	O=C(O)C(O)C(=O)OCCO	O=C(O)C(O)C(=[OH+])OCCO	8.754